Tautomeric equilibria (computed, isolated molecules, 298.15 K, from a machine-learned potential, ±2 kJ/mol)

tautomer A: tautomer B, ΔH (A to B) (kJ/mol), ΔG (A to B) (kJ/mol)
C=Cc1ccc(NC(C)=O)[nH]1: C=C(O)N=C1C=CC(=CC)N1, 102.0, 102.5
C=Cc1ccc(NC(C)=O)[nH]1: CC=C1C=CC(=NC(C)=O)N1, 11.2, 11.2
C=Cc1ccc(NC(C)=O)[nH]1: C=CC1=CCC(NC(=C)O)=N1, 118.2, 122.1
C=Cc1ccc(NC(C)=O)[nH]1: C=Cc1ccc(N=C(C)O)[nH]1, 46.0, 48.2
C#CCOC(=O)C(O)[N+](=O)[O-]: C#CCOC(=O)C(O)=[N+]([O-])O, 28.0, 32.1
C#CCOC(=O)C(O)[N+](=O)[O-]: C#CCOC(O)C(=O)[N+](=O)[O-], 73.8, 73.1
C#CCOC(=O)C(O)[N+](=O)[O-]: C#CCOC(O)=C(O)[N+](=O)[O-], 62.4, 67.4
NC1CCCC([N+](=O)[O-])C1: NC1CCCC(=[N+]([O-])O)C1, 49.3, 47.7
NCC(=O)C1CC(C#Cc2nccc3snnc23)CCO1: NCC(O)=C1CC(C#Cc2nccc3snnc23)CCO1, 23.6, 29.2
NCC(=O)C1CC(C#Cc2nccc3snnc23)CCO1: N=CC(O)C1CC(C#Cc2nccc3snnc23)CCO1, 21.3, 25.4
NCC(=O)C1CC(C#Cc2nccc3snnc23)CCO1: NC=C(O)C1CC(C#Cc2nccc3snnc23)CCO1, 23.4, 27.7
CC(=O)NCC(=NO)c1ccc([N+](=O)[O-])cc1: CC(O)=NCC(=NO)c1ccc([N+](=O)[O-])cc1, 60.9, 64.6
CC(=O)NCC(=NO)c1ccc([N+](=O)[O-])cc1: CC(O)=NCC(N=O)c1ccc([N+](=O)[O-])cc1, 134.4, 132.6
CC(=O)NCC(=NO)c1ccc([N+](=O)[O-])cc1: CC(=O)NCC(N=O)c1ccc([N+](=O)[O-])cc1, 79.9, 76.9
CC(=O)NCC(=NO)c1ccc([N+](=O)[O-])cc1: C=C(O)NCC(N=O)c1ccc([N+](=O)[O-])cc1, 184.5, 184.5
CC(=O)C(C)(C)CN(C)C: C=C(O)C(C)(C)CN(C)C, 35.2, 40.8
CC#CC=NC(=O)Cc1ccc(OC)cc1: CC#CC=NC(O)=Cc1ccc(OC)cc1, 44.8, 44.0
O=C(CF)CCC(=O)c1cccs1: OC(=CC=C(O)c1cccs1)CF, 76.9, 77.6
O=C(CF)CCC(=O)c1cccs1: O=C(CF)CC=C(O)c1cccs1, 46.1, 47.5
O=C(CF)CCC(=O)c1cccs1: O=C(CCC(O)=CF)c1cccs1, 43.6, 43.4
O=C(CF)CCC(=O)c1cccs1: OC(=CF)CC=C(O)c1cccs1, 93.7, 94.8